Computed conformers (gas phase, atoms numbered as in the SMILES, hydrogens last, ±0.1 kcal/mol):

C#CC[C@H]1C(=O)NC(=O)[C@H]1Br

conformer: shape | energy above the lowest (kcal/mol)
1: C2-C3-C4-C5 175° | 0.00
2: C2-C3-C4-C5 -57° | 1.11
3: C2-C3-C4-C5 79° | 2.41
4: C2-C3-C4-C5 65° | 3.51

C#CC[C@H]1C(=O)NC(=O)[C@H]1C

1: C2-C3-C4-C5 173° | 0.00
2: C2-C3-C4-C5 -57° | 0.22
3: C2-C3-C4-C5 67° | 3.03

C#CC[C@H]1C(=O)NC(=O)[C@H]1C#CC

1: C2-C3-C4-C5 174° | 0.00
2: C2-C3-C4-C5 -58° | 0.12
3: C2-C3-C4-C5 67° | 2.32
4: C2-C3-C4-C5 77° | 2.39
5: C2-C3-C4-C5 77° | 2.40

C#CC[C@H]1C(=O)NC(=O)[C@@H]1C#CC

1: C2-C3-C4-C5 -65° | 0.00
2: C2-C3-C4-C5 179° | 1.28
3: C2-C3-C4-C5 73° | 3.11
4: C2-C3-C4-C5 66° | 3.85
5: C2-C3-C4-C5 67° | 3.85